**Calculated tautomers (isolated molecules, 298.15 K, from a machine-learned potential, ±0.5 kcal/mol)**

| tautomer A | tautomer B | ΔH (A to B) (kcal/mol) | ΔG (A to B) (kcal/mol) |
| --- | --- | --- | --- |
| CCCC(=O)OCC(C)=O | C=C(O)COC(O)=CCC | 37.8 | 37.7 |
| CCCC(=O)OCC(C)=O | CCC=C(O)OCC(C)=O | 26.0 | 26.0 |
| CCCC(=O)OCC(C)=O | C=C(O)COC(=O)CCC | 9.5 | 10.5 |
| CCCC(=O)OCC(C)=O | CCCC(=O)OC=C(C)O | 8.9 | 8.5 |
| O=CCOC(=O)CC=O | O=CCC(=O)OC=CO | 7.2 | 6.9 |
| O=CCOC(=O)CC=O | O=C(C=CO)OC=CO | 6.7 | 7.8 |
| O=CCOC(=O)CC=O | O=CCOC(=O)C=CO | -3.1 | -1.9 |
| CCOC(=S)CBr | CCOC(S)=CBr | 14.1 | 13.9 |
| CC(=O)NN(C(=O)O)C1CCC1 | CC(O)=NN(C(=O)O)C1CCC1 | 7.4 | 8.5 |
| CC(=O)NN(C(=O)O)C1CCC1 | C=C(O)NN(C(=O)O)C1CCC1 | 24.2 | 25.4 |
| COCOC(=O)C(O)Br | COCOC(O)C(=O)Br | 9.4 | 9.1 |
| COCOC(=O)C(O)Br | COCOC(O)=C(O)Br | 29.5 | 29.5 |
| C=CC=CC(=O)C1CCC1 | C=CC=CC(O)=C1CCC1 | 9.2 | 8.9 |
| O=C(NC[N+](=O)[O-])C(CCO)C(F)(F)F | [O-][N+](O)=CNC(O)=C(CCO)C(F)(F)F | 27.3 | 27.0 |
| O=C(NC[N+](=O)[O-])C(CCO)C(F)(F)F | [O-][N+](O)=CN=C(O)C(CCO)C(F)(F)F | 19.0 | 19.0 |
| O=C(NC[N+](=O)[O-])C(CCO)C(F)(F)F | O=[N+]([O-])CNC(O)=C(CCO)C(F)(F)F | 16.4 | 16.8 |
| O=C(NC[N+](=O)[O-])C(CCO)C(F)(F)F | O=C(NC=[N+]([O-])O)C(CCO)C(F)(F)F | 14.3 | 13.6 |
| CC(=O)OCS(=O)(=O)NCC#N | C=C(O)OCS(=O)(=O)NCC#N | 28.1 | 28.5 |
| NC(=O)COc1ccccc1 | N=C(O)COc1ccccc1 | 12.2 | 12.3 |
| NC(=O)COc1ccccc1 | NC(O)=COc1ccccc1 | 24.0 | 23.8 |
| COC(=O)CCC=O | COC(O)=CC=CO | 30.4 | 31.1 |
| COC(=O)CCC=O | COC(O)=CCC=O | 26.0 | 25.5 |
| COC(=O)CCC=O | COC(=O)CC=CO | 8.5 | 8.8 |
| CC1CCC(=O)C(S(C)(=O)=O)C1 | CC1CC=C(O)C(S(C)(=O)=O)C1 | 7.3 | 7.5 |
| CC1CCC(=O)C(S(C)(=O)=O)C1 | CC1CCC(O)=C(S(C)(=O)=O)C1 | 2.5 | 2.8 |
| CC(=O)OOC(=O)CS(C)=O | C=C(O)OOC(=O)CS(C)=O | 24.9 | 25.8 |
| CC(=O)OOC(=O)CS(C)=O | CC(=O)OOC(O)=CS(C)=O | 16.4 | 16.8 |
| CC(=O)OOC(=O)CS(C)=O | C=C(O)OOC(O)=CS(C)=O | 37.6 | 38.8 |